## Geometry and vibrations (calculated, isolated molecules, Å, at the energy minimum)

### CCO[C@H]1CCC[C@@H](OC(F)(F)F)[C@@H]1C(N)=O, C10H16F3NO3

Frequencies (harmonic, cm-1): 20, 34, 37, 47, 60, 68, 109, 132, 142, 192, 218, 245, 254, 258, 270, 301, 326, 379, 406, 444, 464, 480, 497, 511, 567, 580, 630, 642, 661, 687, 755, 825, 841, 862, 867, 898, 908, 951, 985, 1009, 1056, 1072, 1088, 1096, 1119, 1142, 1150, 1165, 1169, 1188, 1191, 1196, 1235, 1250, 1261, 1286, 1304, 1310, 1319, 1348, 1355, 1381, 1383, 1387, 1392, 1411, 1427, 1443, 1449, 1493, 1494, 1498, 1508, 1510, 1533, 1632, 1766, 2997, 3002, 3030, 3034, 3038, 3044, 3050, 3051, 3079, 3092, 3096, 3113, 3130, 3135, 3607, 3749
Zero-point energy: 168.4 kcal/mol
Entropy at 298.15 K (vibrations below 60 cm^-1 counted as 60): 566.3 J/(mol K)
Rotational constants (GHz): 0.834, 0.280, 0.231

33
CCO[C@H]1CCC[C@@H](OC(F)(F)F)[C@@H]1C(N)=O C10H16F3NO3
C -0.1774 -0.1911 0.6233
O -1.1034 -0.6469 -1.4852
F 2.4260 1.2707 3.5770
H 1.7394 2.1889 -0.6805
N -0.7965 -2.4345 1.3635
O 0.5303 0.3763 2.8174
C -0.8322 -0.9350 -2.8468
H 0.8844 -0.1778 -1.2246
H -0.2066 1.8314 -2.1850
H -0.7623 -0.0083 -3.4252
C -0.1026 0.1385 -0.8641
O 1.2457 -2.0978 0.4573
C 0.8026 0.6556 1.4209
H -2.0085 -2.7269 -2.8016
H -0.3676 2.4279 1.5226
C 0.1605 -1.6645 0.7971
C 0.6212 2.1376 1.1593
H 1.3591 2.6990 1.7296
F 1.1711 0.0621 4.8496
C -0.2923 1.6249 -1.1179
H -0.6352 -3.4242 1.4124
H -1.1889 0.0270 0.9762
H -2.9032 -1.2818 -3.2859
C 1.5962 0.2160 3.6064
H -1.7797 -2.0459 -4.4176
H -1.7244 -2.0847 1.4999
F 2.3298 -0.8490 3.2795
C 0.7324 2.4342 -0.3319
H 0.1304 -1.4518 -2.9205
H -1.3046 1.9006 -0.8113
H 0.5893 3.4996 -0.5081
H 1.8175 0.3310 1.1845
C -1.9505 -1.8011 -3.3704

### NCCC(=O)C(=O)COC(F)(F)F, C6H8F3NO3

Frequencies (harmonic, cm-1): 28, 40, 56, 72, 92, 117, 164, 205, 244, 271, 284, 333, 368, 446, 462, 471, 536, 570, 618, 636, 674, 735, 819, 832, 867, 904, 916, 1001, 1009, 1050, 1094, 1127, 1150, 1191, 1237, 1254, 1273, 1316, 1320, 1336, 1370, 1412, 1422, 1480, 1484, 1525, 1661, 1763, 1794, 3020, 3073, 3081, 3091, 3140, 3144, 3502, 3594
Zero-point energy: 95.3 kcal/mol
Entropy at 298.15 K (vibrations below 60 cm^-1 counted as 60): 483.5 J/(mol K)
Rotational constants (GHz): 1.509, 0.449, 0.416

21
NCCC(=O)C(=O)COC(F)(F)F C6H8F3NO3
O 0.4656 -1.4928 2.3671
O -1.5461 -0.2285 1.0145
N -0.0209 -0.1041 -1.8272
H 1.1224 0.4254 2.4138
H -1.0349 1.3792 -3.0197
H -1.1717 2.9732 -1.0455
C -0.2084 1.6052 0.2667
F 2.0245 -2.7855 1.4505
F 0.1119 -2.6569 0.4967
H 0.5316 1.8256 -2.3426
H -0.8461 -0.6807 -1.7155
H 0.5274 -0.5112 -2.5717
C 0.7680 -0.2894 1.6758
O 0.6778 2.3302 0.6627
C -0.4530 0.2772 0.9840
H -2.0558 1.4497 -0.7758
F 0.2945 -3.6396 2.4088
C 0.7157 -2.6200 1.6880
C -1.0737 1.8968 -0.9262
H 1.5595 -0.4304 0.9397
C -0.3884 1.2765 -2.1441

### C/N=C(/C[SiH3])c1ccncc1, C8H12N2Si

Frequencies (harmonic, cm-1): 27, 38, 87, 106, 122, 150, 203, 264, 269, 327, 379, 448, 495, 527, 558, 623, 673, 679, 746, 759, 784, 844, 859, 891, 939, 963, 970, 983, 1004, 1005, 1008, 1082, 1092, 1105, 1123, 1168, 1176, 1198, 1241, 1250, 1310, 1355, 1439, 1440, 1443, 1495, 1510, 1527, 1596, 1642, 1702, 2252, 2256, 2264, 3024, 3047, 3099, 3113, 3114, 3174, 3175, 3193, 3195
Zero-point energy: 113.7 kcal/mol
Entropy at 298.15 K (vibrations below 60 cm^-1 counted as 60): 450.3 J/(mol K)
Rotational constants (GHz): 1.307, 0.684, 0.561

23
C/N=C(/C[SiH3])c1ccncc1 C8H12N2Si
C 0.2146 0.3925 0.4009
C -0.7744 2.5568 0.6892
H -2.7173 -1.0517 -0.0031
H -2.5474 -3.4487 -0.0871
H 2.9558 0.0961 -2.1257
H 1.8727 1.1932 -1.2452
H 0.3842 -2.9419 -0.3792
N 1.2491 -0.8562 -1.4549
H -1.3393 3.3951 0.3025
H 1.1872 -0.3179 2.1904
H -0.8574 1.4429 -1.1460
C -0.5058 1.4621 -0.1234
H -1.9823 -2.1263 -2.0229
C 0.3194 1.6278 2.4526
H -0.1525 -2.1644 1.1242
C 0.6267 0.4830 1.7276
C 0.5141 -0.8254 -0.4149
H 1.4698 0.6355 -2.8807
C -0.1572 -2.0913 0.0347
N -0.3726 2.6570 1.9584
Si -1.9437 -2.1843 -0.5499
H 0.6417 1.7225 3.4814
C 1.9143 0.3435 -1.9290

### C/N=C(\C[SiH3])c1ccncc1, C8H12N2Si

Frequencies (harmonic, cm-1): 26, 76, 103, 113, 136, 159, 197, 271, 351, 369, 386, 438, 482, 525, 578, 607, 650, 677, 748, 773, 783, 845, 874, 892, 942, 963, 969, 984, 986, 1010, 1011, 1086, 1088, 1095, 1113, 1142, 1167, 1185, 1242, 1261, 1326, 1354, 1431, 1439, 1466, 1499, 1519, 1531, 1600, 1642, 1677, 2256, 2262, 2267, 3009, 3066, 3074, 3119, 3134, 3173, 3178, 3212, 3224
Zero-point energy: 114.0 kcal/mol
Entropy at 298.15 K (vibrations below 60 cm^-1 counted as 60): 443.0 J/(mol K)
Rotational constants (GHz): 1.579, 0.631, 0.485

23
C/N=C(\C[SiH3])c1ccncc1 C8H12N2Si
C 1.3013 -2.3686 -2.0176
Si 0.5310 2.0860 1.5833
H -2.9830 1.8229 -1.6320
H -0.3116 -1.0140 -2.4611
H 1.8976 1.5876 1.3443
C 2.1059 -2.3959 0.1044
H 2.8115 -2.8084 0.8141
C -0.6969 0.1586 -0.0606
H -3.1701 1.2494 0.0261
H 0.2401 3.1735 0.6304
H 0.4306 2.6028 2.9617
C -2.4453 1.5902 -0.7179
C 1.2042 -1.4169 0.5128
H 1.2334 -1.0809 1.5383
C -0.7136 0.6901 1.3454
H -1.7012 1.0790 1.5915
N -1.4589 0.5643 -1.0031
C 0.3658 -1.3941 -1.7122
C 0.3022 -0.8938 -0.4102
H 1.3637 -2.7648 -3.0227
H -0.4913 -0.0972 2.0652
H -1.9854 2.5084 -0.3454
N 2.1700 -2.8784 -1.1347

### C=C/C=C/[C@H](C=O)OC(C)=O, C8H10O3

Frequencies (harmonic, cm-1): 38, 57, 83, 88, 108, 113, 165, 184, 208, 293, 305, 364, 402, 475, 532, 598, 642, 656, 794, 853, 867, 920, 935, 963, 978, 1005, 1024, 1033, 1071, 1109, 1146, 1203, 1246, 1275, 1308, 1326, 1327, 1360, 1401, 1412, 1460, 1482, 1488, 1653, 1709, 1792, 1810, 2946, 3067, 3069, 3144, 3146, 3150, 3163, 3166, 3183, 3247
Zero-point energy: 103.7 kcal/mol
Entropy at 298.15 K (vibrations below 60 cm^-1 counted as 60): 463.6 J/(mol K)
Rotational constants (GHz): 2.286, 0.490, 0.447

21
C=C/C=C/[C@H](C=O)OC(C)=O C8H10O3
H -2.5356 0.3429 -0.8184
C -1.7883 -0.4534 -0.9782
O -2.0940 -1.5449 -1.3766
O 0.5486 -1.0684 -0.9914
H -0.1394 0.8859 -1.1077
H -0.0460 2.7576 4.5964
H -0.3540 -0.8034 1.4652
C -0.2831 0.1073 0.8812
C 1.5622 -2.3675 -2.6672
C 0.7251 -1.1747 -2.3302
O 0.2483 -0.3996 -3.1161
H 0.0225 3.5721 2.9389
H -0.2392 0.5718 3.5281
H 2.3749 -2.4810 -1.9556
C -0.0558 2.6636 3.5211
H -0.1055 2.1973 0.8806
H 1.9409 -2.2691 -3.6782
C -0.3671 -0.0535 -0.6006
H 0.9294 -3.2513 -2.6025
C -0.1623 1.4700 2.9266
C -0.1818 1.2983 1.4843

### Sc1cccc(/C=C/CBr)c1, C9H9BrS

Frequencies (harmonic, cm-1): 18, 51, 88, 100, 129, 184, 206, 275, 286, 345, 408, 441, 453, 552, 605, 647, 696, 718, 786, 836, 869, 896, 908, 921, 945, 985, 992, 1014, 1090, 1110, 1136, 1166, 1193, 1233, 1241, 1306, 1328, 1348, 1350, 1449, 1488, 1520, 1618, 1639, 1701, 2719, 3103, 3142, 3166, 3169, 3180, 3183, 3195, 3208
Zero-point energy: 94.8 kcal/mol
Entropy at 298.15 K (vibrations below 60 cm^-1 counted as 60): 455.8 J/(mol K)
Rotational constants (GHz): 2.234, 0.189, 0.179

20
Sc1cccc(/C=C/CBr)c1 C9H9BrS
H 2.6683 -2.2736 -1.8733
C -0.7986 0.9736 0.5859
C 2.0376 -0.2420 -1.5515
C -1.9469 0.6319 1.1820
C 0.9982 -2.1539 -0.5276
C 1.1285 0.5857 -0.8941
Br -2.9169 1.3437 3.7522
C 1.9690 -1.6206 -1.3700
S 3.2331 0.5269 -2.5947
H -0.5275 2.0242 0.5532
C 0.1415 0.0539 -0.0633
H -2.2655 -0.4022 1.2267
H 1.1840 1.6587 -1.0321
H -2.4985 2.6451 1.6714
C 0.0913 -1.3320 0.1229
H 3.9077 -0.5864 -2.8957
C -2.8445 1.6265 1.8103
H -0.6424 -1.7653 0.7871
H 0.9574 -3.2235 -0.3774
H -3.8757 1.5295 1.4877